# Computed tautomers (isolated molecules, 298.15 K, ±0.4 kcal/mol)

tautomer A: tautomer B, ΔH (A to B) (kcal/mol), ΔG (A to B) (kcal/mol), B at equilibrium (%)
C#CC1=CSCC1=S: C#Cc1cscc1S, -10.8, -11.1, >99
C=C(O)NCOCC: CCOCNC(C)=O, -24.5, -24.9, >99
CCOCN=C(C)O: CCOCNC(C)=O, -12.5, -13.0, >99
O=C(O)C(O)=CBr: O=C(O)C(=O)CBr, -2.3, -2.7, 99
COC(CS)=NO: COC(CS)N=O, 21.6, 20.9, <1
OC=C(S)C=CC(F)F: O=CC(S)C=CC(F)F, 2.2, 1.4, 8
OCC(=S)C=CC(F)F: O=CC(S)C=CC(F)F, -5.0, -5.7, >99
C=C(O)ON=C(N)O: CC(=O)ONC(N)=O, -32.3, -32.9, >99
C=C(O)ONC(N)=O: CC(=O)ONC(N)=O, -24.5, -25.4, >99
CC(=O)ONC(=N)O: CC(=O)ONC(N)=O, -14.6, -14.9, >99
CC(=O)ON=C(N)O: CC(=O)ONC(N)=O, -9.4, -10.0, >99